## Computed tautomers (isolated molecules, 298.15 K, ±0.4 kcal/mol)

tautomer A,tautomer B,ΔH (A to B) (kcal/mol),ΔG (A to B) (kcal/mol)
CC(=O)ON=CP(C)C,C=C(O)ON=CP(C)C,22.3,23.4